# Computed reaction thermochemistry (isolated molecules, 298.15 K, ±0.03 eV)

reaction	type	reaction enthalpy (eV)
O=c1ccn(C2CC2)cc1 + ClCl ⇌ O=c1ccn(C2CC2)c(Cl)c1 + Cl	chlorination of the aromatic ring	-1.136
O=c1ccn(C2CC2)cc1 + [H][H] ⇌ CC(C)n1ccc(=O)cc1	opening of the three-membered ring with hydrogen	-1.671
O=c1ccn(C2CC2)cc1 + ClCl ⇌ O=c1ccn(C2CC2Cl)cc1 + Cl	chlorination of a saturated carbon	-1.144
O=c1ccn(C2CC2)cc1 + O[N+](=O)[O-] ⇌ O=c1ccn(C2CC2)c([N+](=O)[O-])c1 + O	nitration of the aromatic ring with nitric acid	-0.960
O=c1ccn(C2CC2)cc1 + ClCl ⇌ O=c1ccn(C2(Cl)CC2)cc1 + Cl	chlorination of a saturated carbon	-1.245
O=c1ccn(C2CC2)cc1 + ClCl ⇌ O=c1ccn(C2CC2)cc1Cl + Cl	chlorination of the aromatic ring	-1.186
O=c1ccn(C2CC2)cc1 + [H][H] ⇌ CCCn1ccc(=O)cc1	opening of the three-membered ring with hydrogen	-1.598
O=c1ccn(C2CC2)cc1 + O[N+](=O)[O-] ⇌ O=c1ccn(C2CC2)cc1[N+](=O)[O-] + O	nitration of the aromatic ring with nitric acid	-1.068